Enthalpies of isomers, computed (gas phase, 298.15 K)

C4H6O2 (±0.3 kcal/mol)

isomer: relative enthalpy (kcal/mol)
C/C=C/C(=O)O: 0.0
O=CC/C=C\O: 24.0
O=C=CCCO: 28.8
COCC=C=O: 38.8
OC=C=CCO: 51.9
COC=C=CO: 58.1

C9H15NO3 (±0.2 kcal/mol)

CC(=O)N/C=C\C(=O)OCC(C)C: 0.0
CC(=O)N/C=C/C(=O)OCC(C)C: 5.6

C8H14O4 (±0.2 kcal/mol)

COCC(=O)/C=C/[C@H](O)CCO: 0.0
COCC(=O)/C=C\[C@H](O)CCO: 0.2

C8H15NOS (±0.5 kcal/mol)

CSC[C@](O)(C#N)C(C)(C)C: 0.0
CS/C=C/N(C)CCC(C)=O: 18.9
C[S@](=O)/N=C/C=C/C(C)(C)C: 23.7
C=C[C@H](CCO)N/C=C\SC: 30.2
C[S@](=O)/C=C/C=N/C(C)(C)C: 33.5
C=C[C@H](N/C=C/CC)[S@@](C)=O: 42.2
C=CCCN(C)/C=C/[S@](C)=O: 47.5
CN(/C=C/[S@](C)=O)CC1CC1: 53.3

C11H19N5O6 (±0.3 kcal/mol)

CO[C@H]1CO[C@@H](CN)[C@H]1O[C@H](C)COC(=O)Nc1nnon1: 0.0
CO[C@H]1CO[C@H](CN)[C@@H]1O[C@H](C)COC(=O)Nc1nnon1: 0.9
CO[C@H]1CO[C@H](CN)[C@@H]1O[C@@H](C)COC(=O)Nc1nnon1: 1.9
CO[C@H]1CO[C@H](CN)[C@H]1O[C@@H](C)COC(=O)Nc1nnon1: 2.1

C7H15N3O3S2 (±0.7 kcal/mol)

NC1(N)CC[C@]2(O)SC[C@@H](S(N)(=O)=O)[C@H]12: 0.0
C[C@H]1N[C@H](S(N)(=O)=O)S[C@H]2COCN[C@@H]12: 20.7